Proton affinities, calculated (gas phase, 298.15 K, machine-learned potential, ±2 kJ/mol)

O=C(S)CS:

ion formed,atom,proton affinity (kJ/mol)
[OH+]=C(S)CS,O,817
O=C([SH2+])CS,S,752

O=C(S)C[N+](=O)[O-]:

ion formed,atom,proton affinity (kJ/mol)
O=[N+]([O-])CC(=[OH+])S,O,784
O=C([SH2+])C[N+](=O)[O-],S,704

O=C(S)C[SiH3]:

ion formed,atom,proton affinity (kJ/mol)
[OH+]=C(S)C[SiH3],O,823

O=C(S)Cc1ccc(C(F)(F)F)cc1:

ion formed,atom,proton affinity (kJ/mol)
[OH+]=C(S)Cc1ccc(C(F)(F)F)cc1,O,815
O=C([SH2+])Cc1ccc(C(F)(F)F)cc1,S,759

O=C(S)Cc1ccc(Cl)cc1:

ion formed,atom,proton affinity (kJ/mol)
[OH+]=C(S)Cc1ccc(Cl)cc1,O,827
O=C([SH2+])Cc1ccc(Cl)cc1,S,770

O=C(S)Cc1ccc(F)cc1:

ion formed,atom,proton affinity (kJ/mol)
[OH+]=C(S)Cc1ccc(F)cc1,O,828
O=C([SH2+])Cc1ccc(F)cc1,S,771

C#CCC(=O)SCCC:

ion formed,atom,proton affinity (kJ/mol)
C#CCC(=[OH+])SCCC,O,854
C#CCC(=O)[SH+]CCC,S,800

C#CCC(=O)SCCOC:

ion formed,atom,proton affinity (kJ/mol)
C#CCC(=[OH+])SCCOC,O,888
C#CCC(=O)[SH+]CCOC,S,808